Conformers of O=C(O)[C@@H]1CCC[C@@H]2OCCC[C@@H]21, computed (isolated molecules, atoms numbered as in the SMILES, hydrogens last, ±0.004 eV)

conformer	shape	energy above the lowest (eV)
1	O1-C2-O3-H14 0°; O1-C2-C4-C5 12°; C2 on C4 equatorial; O9 on C8 equatorial; C12 on C13 axial; C7 on C8 axial; C4 on C13 equatorial	0.000
2	O1-C2-O3-H14 0°; O1-C2-C4-C5 -167°; C2 on C4 equatorial; O9 on C8 equatorial; C12 on C13 axial; C7 on C8 axial; C4 on C13 equatorial	0.048
3	O1-C2-O3-H14 0°; O1-C2-C4-C5 9°	0.187
4	O1-C2-O3-H14 -180°; O1-C2-C4-C5 13°; C2 on C4 equatorial; O9 on C8 equatorial; C12 on C13 axial; C7 on C8 axial; C4 on C13 equatorial	0.205
5	O1-C2-O3-H14 0°; O1-C2-C4-C5 -173°	0.226